A distorted molecule, computed positions (nm) and forces (kJ/mol/nm, ±9). Atoms in the order of the SMILES, hydrogens last

## CSCc1cccc(CC#N)c1

Energy above the relaxed shape: 135.0 kJ/mol

C1: at (0.0127, -0.2413, 0.1843); force (12, -13, 19)
S2: at (0.0256, -0.1133, 0.3100); force (-2, -8, 3)
C3: at (0.1041, 0.0171, 0.2115); force (3, -10, 8)
C4: at (0.0204, 0.0626, 0.0956); force (51, -16, -4)
C5: at (-0.0938, 0.1397, 0.1164); force (-67, 152, 988)
C6: at (-0.1718, 0.1797, 0.0088); force (-152, 622, 4753)
C7: at (-0.1247, 0.1361, -0.1039); force (-6333, 3189, -8877)
C8: at (-0.0234, 0.0649, -0.1427); force (3960, -2572, 479)
C9: at (0.0124, 0.0279, -0.2851); force (-353, 243, 60)
C10: at (0.1146, -0.0762, -0.2944); force (5, -7, 95)
N11: at (0.1960, -0.1580, -0.3000); force (-21, 18, -14)
C12: at (0.0546, 0.0257, -0.0344); force (854, -550, 162)
H13: at (-0.0320, -0.3280, 0.2323); force (-3, 6, -6)
H14: at (0.1111, -0.2686, 0.1464); force (-1, 8, 1)
H15: at (-0.0509, -0.2091, 0.1022); force (-6, 2, -8)
H16: at (0.2014, -0.0182, 0.1772); force (-9, 0, -4)
H17: at (0.1208, 0.0986, 0.2819); force (1, 2, -2)
H18: at (-0.1220, 0.1670, 0.2172); force (74, -38, 91)
H19: at (-0.2602, 0.2398, 0.0253); force (89, -98, -380)
H20: at (-0.1984, 0.1733, -0.2042); force (1878, -952, 2508)
H21: at (-0.0763, -0.0068, -0.3382); force (-13, 33, 11)
H22: at (0.0493, 0.1156, -0.3385); force (-28, 12, 9)
H23: at (0.1428, -0.0350, -0.0508); force (62, -22, 106)